**Calculated proton affinities (isolated molecules, 298.15 K, from a machine-learned potential, ±2 kJ/mol)**

**NCc1nccc([N+](=O)[O-])n1**

ion formed	atom	proton affinity (kJ/mol)
[NH3+]Cc1nccc([N+](=O)[O-])n1	N	908
NCc1nc([N+](=O)[O-])cc[nH+]1	N	896
NCc1nccc([N+](=O)[O-])[nH+]1	N	892

**NC(C(=O)NCS)C(F)(F)F**

ion formed	atom	proton affinity (kJ/mol)
NC(C(=[OH+])NCS)C(F)(F)F	O	878
[NH3+]C(C(=O)NCS)C(F)(F)F	N	875
NC(C(=O)NC[SH2+])C(F)(F)F	S	795

**Cc1ccc(CC(O)C#N)cc1**

ion formed	atom	proton affinity (kJ/mol)
Cc1ccc(CC(O)C#[NH+])cc1	N	801
Cc1ccc(CC([OH2+])C#N)cc1	O	763

**NC(=O)COC(=O)NCCl**

ion formed	atom	proton affinity (kJ/mol)
NC(=[OH+])COC(=O)NCCl	O	893

**COC1CCCC(S(C)(=O)=O)O1**

ion formed	atom	proton affinity (kJ/mol)
COC1CCCC(S(C)(=O)=O)[OH+]1	O	823

**N#Cc1ccnc(N)n1**

ion formed	atom	proton affinity (kJ/mol)
N#Cc1cc[nH+]c(N)n1	N	869
N#Cc1ccnc(N)[nH+]1	N	864
N#Cc1ccnc([NH3+])n1	N	810
[NH+]#Cc1ccnc(N)n1	N	788

**O=C1NC(=O)C(C2CCC2)C1CCO**

ion formed	atom	proton affinity (kJ/mol)
O=C1NC(=[OH+])C(CCO)C1C1CCC1	O	904
O=C1NC(=[OH+])C(C2CCC2)C1CCO	O	861